**Geometry, computed (isolated molecules, Å, at the energy minimum)**

NC[C@@H]1CC[C@@H]2O[C@H](O)N[C@@]12Br, C7H13BrN2O2:

25
NC[C@@H]1CC[C@@H]2O[C@H](O)N[C@@]12Br
N -2.2201 -0.8615 1.5722
C -0.8101 -0.8776 1.9609
C 0.0487 -0.8827 0.7165
C 1.5878 -0.7743 0.9626
C 2.2191 0.0347 -0.2253
C 1.0403 0.0902 -1.1697
O 0.8403 1.0679 -2.1671
C -0.5736 1.1661 -2.3455
O -0.9714 2.4825 -2.3619
N -1.1613 0.3651 -1.2451
C -0.1684 0.2258 -0.2899
Br 0.0215 2.0154 0.7856
H -2.4866 -1.7542 1.1767
H -2.8087 -0.7147 2.3805
H -0.5303 -1.7351 2.5839
H -0.6060 0.0253 2.5339
H -0.1656 -1.8030 0.1612
H 2.0274 -1.7663 1.0465
H 1.7692 -0.2543 1.9022
H 2.5221 1.0277 0.0930
H 3.0754 -0.4753 -0.6586
H 0.9433 -0.9035 -1.6289
H -0.8631 0.7496 -3.3077
H -0.6578 2.8815 -1.5394
H -2.0719 0.6707 -0.9366

Rotational constants (GHz): 0.908, 0.639, 0.604

NC[C@@H]1CC[C@@H]2O[C@H](O)N[C@]12Br, C7H13BrN2O2:

25
NC[C@@H]1CC[C@@H]2O[C@H](O)N[C@]12Br
N -0.5654 1.0322 -2.5581
C 0.2894 -0.0656 -2.1070
C 0.9075 0.2202 -0.7487
C 1.4624 -1.0390 -0.0677
C 1.6230 -0.6308 1.3973
C 0.4097 0.2434 1.6897
O -0.6779 -0.5120 2.2137
C -1.8499 -0.1048 1.5425
O -2.8016 -1.0913 1.5759
N -1.3619 0.1488 0.2057
C -0.0847 0.7316 0.3017
Br -0.1318 2.7477 0.3060
H -0.0578 1.9078 -2.5585
H -0.8754 0.8676 -3.5062
H 1.1012 -0.3078 -2.8025
H -0.3383 -0.9532 -2.0187
H 1.7092 0.9556 -0.8470
H 0.7269 -1.8410 -0.1530
H 2.3912 -1.3813 -0.5212
H 1.6736 -1.4694 2.0882
H 2.5263 -0.0312 1.5195
H 0.6311 1.0725 2.3587
H -2.2944 0.7689 2.0285
H -2.4248 -1.8507 1.1191
H -1.9876 0.5818 -0.4581

Rotational constants (GHz): 0.804, 0.611, 0.531

NC[C@@H]1CC[C@@H]2SCC[C@@H]2N1, C8H16N2S:

27
NC[C@@H]1CC[C@@H]2SCC[C@@H]2N1
N -1.3605 0.6417 -2.9101
C -0.0205 0.1774 -2.5458
C 0.2962 0.5812 -1.1190
C 1.6891 0.1548 -0.6930
C 1.9440 0.5937 0.7422
C 0.8395 0.1402 1.6916
S 0.9328 -1.6471 2.0759
C -0.8685 -1.8987 1.9828
C -1.4829 -0.5018 1.9976
C -0.5725 0.3750 1.1510
N -0.6666 -0.0513 -0.2344
H -1.6773 0.1916 -3.7569
H -1.3468 1.6358 -3.0971
H -0.0134 -0.9117 -2.5983
H 0.7677 0.5538 -3.2069
H 0.2375 1.6854 -1.0548
H 2.4376 0.5930 -1.3560
H 1.7561 -0.9322 -0.7692
H 1.9852 1.6871 0.7777
H 2.9097 0.2308 1.0967
H 0.9356 0.6818 2.6333
H -1.1876 -2.4988 2.8311
H -1.1053 -2.4154 1.0568
H -2.5020 -0.5147 1.6073
H -1.5120 -0.1137 3.0170
H -0.8176 1.4420 1.2768
H -1.5975 0.1203 -0.5962

Rotational constants (GHz): 1.648, 0.692, 0.580

NC[C@@H]1CC[C@@H]2SCC[C@H]2N1, C8H16N2S:

27
NC[C@@H]1CC[C@@H]2SCC[C@H]2N1
N 2.5523 -1.3727 1.3294
C 1.9014 -2.0119 0.1853
C 0.8296 -1.1097 -0.4081
C 1.4022 0.1776 -1.0045
C 0.2980 1.0165 -1.6789
C -1.0468 0.7116 -1.0209
S -2.2684 2.0558 -1.1124
C -2.8642 1.7992 0.6027
C -2.2504 0.4847 1.0726
C -0.8619 0.4355 0.4617
N -0.1853 -0.8471 0.6247
H 3.2133 -0.6722 1.0226
H 3.0742 -2.0519 1.8638
H 1.4166 -2.9190 0.5470
H 2.5971 -2.3007 -0.6092
H 0.3607 -1.6759 -1.2198
H 2.1869 -0.0648 -1.7237
H 1.8642 0.7587 -0.2033
H 0.5188 2.0793 -1.5790
H 0.2474 0.7954 -2.7452
H -1.4856 -0.1817 -1.4700
H -2.5305 2.6345 1.2154
H -3.9507 1.7776 0.6023
H -2.2260 0.4244 2.1613
H -2.8203 -0.3656 0.6960
H -0.2755 1.2714 0.8764
H 0.3030 -0.8492 1.5137

Rotational constants (GHz): 2.103, 0.584, 0.496

NC[C@@H]1CC[C@H]2SCC[C@@H]2N1, C8H16N2S:

27
NC[C@@H]1CC[C@H]2SCC[C@@H]2N1
N -2.4297 2.2910 -0.7279
C -2.4382 1.2350 0.2859
C -1.3562 0.2189 -0.0232
C -1.3671 -0.9480 0.9569
C -0.2274 -1.9314 0.6731
C 1.0704 -1.1480 0.6410
S 2.5533 -2.0840 0.1724
C 3.3164 -0.6430 -0.6749
C 2.3874 0.5516 -0.4453
C 0.9901 -0.0306 -0.3872
N -0.0574 0.8853 0.0134
H -2.9681 3.0880 -0.4199
H -2.8616 1.9604 -1.5808
H -2.2134 1.6897 1.2511
H -3.4007 0.7188 0.3707
H -1.5521 -0.1910 -1.0317
H -1.2629 -0.5498 1.9697
H -2.3292 -1.4603 0.8990
H -0.2007 -2.7165 1.4294
H -0.3772 -2.4140 -0.2960
H 1.2340 -0.6867 1.6174
H 4.3119 -0.4757 -0.2732
H 3.4019 -0.8771 -1.7340
H 2.5018 1.2922 -1.2378
H 2.6071 1.0331 0.5086
H 0.7702 -0.5026 -1.3616
H -0.1026 1.6947 -0.5950

Rotational constants (GHz): 2.047, 0.576, 0.470

NC[C@@H]1CC[C@H]2SCC[C@H]2N1, C8H16N2S:

27
NC[C@@H]1CC[C@H]2SCC[C@H]2N1
N -0.2228 -3.2501 0.5324
C 0.9608 -2.4205 0.7717
C 0.6360 -0.9491 0.5597
C -0.3974 -0.4326 1.5592
C -0.7046 1.0330 1.2754
C -1.2164 1.1971 -0.1519
S -1.3365 2.9427 -0.6523
C 0.1536 2.8840 -1.7181
C 0.8424 1.5607 -1.4214
C -0.2725 0.5474 -1.1804
N 0.2159 -0.7769 -0.8273
H 0.0461 -4.2056 0.3480
H -0.8199 -3.2686 1.3474
H 1.3832 -2.5510 1.7736
H 1.7205 -2.7071 0.0459
H 1.5628 -0.3849 0.7089
H -1.3138 -1.0236 1.4661
H -0.0262 -0.5524 2.5802
H -1.4406 1.4301 1.9751
H 0.2016 1.6288 1.4052
H -2.2107 0.7554 -0.2350
H -0.1612 2.9348 -2.7587
H 0.7766 3.7469 -1.4983
H 1.4682 1.6503 -0.5326
H 1.4762 1.2420 -2.2476
H -0.8236 0.4425 -2.1180
H -0.4978 -1.4736 -1.0074

Rotational constants (GHz): 2.239, 0.572, 0.513